## Computed reaction enthalpies from bond strengths (gas phase, 298.15 K, bond dissociation enthalpies in kJ/mol, from a machine-learned potential, ±2 kJ/mol)

CC(=O)OCOOC(C)=O + C -> CCOC(C)=O + CC(=O)OO
Broken: C-O in CC(=O)OCOOC(C)=O 332, C-H in C 438
Formed: C-C in CCOC(C)=O 377, O-H in CC(=O)OO 404
ΔH = 770 - 781 = -11 kJ/mol